Computed conformers of C[C@H]1CCC[C@@H](C(F)F)C1 (gas phase, atoms numbered as in the SMILES, hydrogens last, from a machine-learned potential, ±0.1 kcal/mol)

conformer: shape | ΔE (kcal/mol)
- 1: C5-C6-C7-F8 65°; C1 on C2 equatorial; C7 on C6 equatorial | 0.00
- 2: C5-C6-C7-F8 -56° | 6.11